Calculated positions (pm), relaxed molecules. Atoms in the order of the SMILES, hydrogens last

C=CC[C@@H]1NC(=O)[C@H]1C=C:

21
C=CC[C@@H]1NC(=O)[C@H]1C=C
C 97.2 -34.4 -338.6
C 116.8 39.1 -229.3
C 11.4 67.0 -126.8
C 42.8 -2.2 4.9
N 35.4 -148.2 0.1
C -68.2 -159.6 88.7
O -129.5 -253.5 131.6
C -71.8 -6.1 110.0
C -39.3 40.8 247.2
C -115.5 124.4 317.4
H 177.0 -53.5 -408.8
H 0.0 -76.3 -361.0
H 215.5 79.9 -209.8
H -85.6 32.3 -162.6
H 4.2 174.5 -108.0
H 137.5 33.7 45.9
H 80.5 -216.0 -59.0
H -164.5 37.9 73.5
H 52.1 1.9 290.8
H -207.7 163.7 276.8
H -88.1 154.7 417.4

Bonds of each atom but hydrogen, with their lengths:
C1: C2 133.2, H11 108.0, H12 108.2
C2: C1 133.2, C3 149.6, H13 108.6
C3: C2 149.6, C4 152.1, H14 109.1, H15 109.4
C4: C3 152.1, N5 146.3, C8 155.5, H16 109.3
N5: C4 146.3, C6 136.8, H17 100.6
C6: N5 136.8, O7 120.1, C8 155.0
O7: C6 120.1
C8: C4 155.5, C6 155.0, C9 148.6, H18 108.9
C9: C8 148.6, C10 133.1, H19 108.5
C10: C9 133.1, H20 108.1, H21 108.0

Double bonds: C1=C2, C6=O7, C9=C10

Angles: C1–C2–C3 124°, C2–C3–C4 111°, C3–C4–N5 115°, C3–C4–C8 116°, N5–C4–C8 88°, C4–N5–C6 96°, N5–C6–O7 133°, N5–C6–C8 91°, O7–C6–C8 136°, C4–C8–C6 85°, C4–C8–C9 117°, C6–C8–C9 116°, C8–C9–C10 124°

COC(=O)[C@@H](NCN)C(=O)O:

21
COC(=O)[C@@H](NCN)C(=O)O
C 310.6 -135.7 -41.5
O 212.3 -61.0 31.6
C 88.1 -74.0 -13.3
O 56.1 -134.1 -112.9
C -12.6 -3.5 75.8
N -130.0 41.8 3.7
C -106.6 166.5 -71.4
N -222.4 214.3 -141.2
C -53.9 -98.3 189.9
O 20.9 -176.6 240.9
O -180.7 -81.9 227.6
H 404.3 -118.2 10.1
H 315.7 -100.5 -144.1
H 285.0 -241.2 -40.5
H 35.9 81.8 123.6
H -154.0 -31.1 -63.2
H -25.9 154.1 -144.1
H -75.1 241.4 1.2
H -247.8 153.3 -217.6
H -301.7 221.2 -78.9
H -218.2 -17.6 164.1

Bonds of each atom but hydrogen, with their lengths:
C1: O2 143.5, H12 108.4, H13 108.6, H14 108.6
O2: C1 143.5, C3 132.7
C3: O2 132.7, O4 120.6, C5 151.8
O4: C3 120.6
C5: C3 151.8, N6 145.0, C9 154.0, H15 109.1
N6: C5 145.0, C7 147.4, H16 101.8
C7: N6 147.4, N8 143.4, H17 109.3, H18 109.0
N8: C7 143.4, H19 101.0, H20 101.1
C9: C5 154.0, O10 119.7, O11 133.3
O10: C9 119.7
O11: C9 133.3, H21 97.8

Double bonds: C3=O4, C9=O10

Angles: C1–O2–C3 115°, O2–C3–O4 125°, O2–C3–C5 112°, O4–C3–C5 123°, C3–C5–N6 113°, C3–C5–C9 109°, N6–C5–C9 110°, C5–N6–C7 113°, N6–C7–N8 114°, C5–C9–O10 123°, C5–C9–O11 113°, O10–C9–O11 124°

CO[C@@H](CN)CF:

17
CO[C@@H](CN)CF
C -212.5 67.2 -29.7
O -77.1 53.7 -68.6
C -7.6 -50.2 -2.3
C 125.1 -64.5 -74.1
N 205.2 55.8 -53.1
C 13.5 -22.5 145.2
F -102.4 -52.6 216.8
H -222.1 105.9 71.7
H -258.1 136.9 -99.6
H -264.3 -28.8 -35.4
H -64.2 -143.8 -11.4
H 178.6 -149.9 -32.5
H 103.9 -86.0 -179.3
H 157.0 134.7 -94.3
H 294.1 47.6 -100.4
H 93.3 -85.2 184.7
H 37.5 82.1 162.2

Bonds of each atom but hydrogen, with their lengths:
C1: O2 141.5, H8 109.0, H9 108.7, H10 109.2
O2: C1 141.5, C3 141.5
C3: O2 141.5, C4 151.6, C6 151.6, H11 109.8
C4: C3 151.6, N5 146.0, H12 109.0, H13 109.4
N5: C4 146.0, H14 101.2, H15 101.0
C6: C3 151.6, F7 139.5, H16 108.9, H17 108.7
F7: C6 139.5

Angles: C1–O2–C3 114°, O2–C3–C4 106°, O2–C3–C6 113°, C4–C3–C6 111°, C3–C4–N5 110°, C3–C6–F7 110°

C=C(C)[C@@H]1N[C@@H]1CF:

18
C=C(C)[C@@H]1N[C@@H]1CF
C -158.3 -81.3 93.1
C -108.7 -9.5 -7.8
C -166.0 121.7 -52.0
C 10.4 -54.4 -84.6
N 93.4 -161.3 -28.5
C 149.4 -26.0 -40.3
C 176.7 40.7 90.4
F 177.6 178.7 72.1
H -112.4 -174.7 121.7
H -244.6 -46.8 148.2
H -192.9 118.8 -157.8
H -254.7 147.2 5.5
H -92.2 201.2 -39.8
H -3.3 -54.3 -192.3
H 129.1 -220.3 -102.5
H 222.9 -7.9 -117.8
H 274.3 12.3 129.6
H 99.2 16.2 162.7

Bonds of each atom but hydrogen, with their lengths:
C1: C2 133.4, H9 107.9, H10 108.0
C2: C1 133.4, C3 149.8, C4 148.7
C3: C2 149.8, H11 109.2, H12 108.7, H13 109.2
C4: C2 148.7, N5 146.5, C6 148.6, H14 108.6
N5: C4 146.5, C6 146.9, H15 101.2
C6: C4 148.6, N5 146.9, C7 149.3, H16 108.3
C7: C6 149.3, F8 139.2, H17 108.9, H18 108.8
F8: C7 139.2

Double bond: C1=C2

Angles: C1–C2–C3 124°, C1–C2–C4 122°, C3–C2–C4 115°, C2–C4–N5 118°, C2–C4–C6 123°, N5–C4–C6 60°, C4–N5–C6 61°, C4–C6–N5 59°, C4–C6–C7 121°, N5–C6–C7 114°, C6–C7–F8 109°

N#Cc1ccc(/C=N/CCCO)cc1:

26
N#Cc1ccc(/C=N/CCCO)cc1
N 216.2 -32.6 601.1
C 188.7 -38.4 488.8
C 155.0 -45.7 349.6
C 244.3 -104.1 259.8
C 210.9 -110.6 125.2
C 89.2 -60.1 79.7
C 57.8 -69.2 -63.7
N -52.9 -30.5 -112.2
C -72.1 -43.4 -255.9
C -115.9 89.2 -317.3
C -248.0 139.9 -261.6
O -238.7 182.1 -126.9
C 0.2 -1.9 170.4
C 32.7 5.5 304.7
H 338.3 -143.4 295.5
H 279.7 -155.6 54.9
H 136.0 -111.9 -127.5
H 18.9 -80.6 -304.8
H -151.3 -117.1 -271.5
H -38.7 164.7 -301.1
H -126.1 74.9 -425.1
H -281.3 226.4 -318.7
H -324.2 61.7 -272.6
H -189.7 112.9 -80.8
H -93.9 37.2 134.9
H -35.3 50.7 375.3

Bonds of each atom but hydrogen, with their lengths:
N1: C2 115.8
C2: N1 115.8, C3 143.4
C3: C2 143.4, C4 139.5, C14 140.0
C4: C3 139.5, C5 138.8, H15 108.0
C5: C4 138.8, C6 139.4, H16 108.2
C6: C5 139.4, C7 147.1, C13 139.8
C7: C6 147.1, N8 126.9, H17 109.6
N8: C7 126.9, C9 145.5
C9: N8 145.5, C10 152.5, H18 109.8, H19 109.3
C10: C9 152.5, C11 152.1, H20 109.2, H21 109.2
C11: C10 152.1, O12 141.5, H22 108.9, H23 109.7
O12: C11 141.5, H24 96.5
C13: C6 139.8, C14 138.4, H25 107.9
C14: C3 140.0, C13 138.4, H26 107.9

Double bond: C7=N8
Triple bond: N1#C2
Aromatic bonds: C3:C4, C3:C14, C4:C5, C5:C6, C6:C13, C13:C14

Angles: N1–C2–C3 180°, C2–C3–C4 120°, C2–C3–C14 120°, C4–C3–C14 120°, C3–C4–C5 119°, C4–C5–C6 121°, C5–C6–C7 119°, C5–C6–C13 120°, C7–C6–C13 122°, C6–C7–N8 123°, C7–N8–C9 118°, N8–C9–C10 111°, C9–C10–C11 113°, C10–C11–O12 113°, C6–C13–C14 120°, C3–C14–C13 120°

C[C@@H](CBr)OC(=O)CCc1ccccc1:

30
C[C@@H](CBr)OC(=O)CCc1ccccc1
C 219.9 -291.4 30.1
C 168.7 -162.0 88.2
C 219.0 -37.8 17.0
Br 409.8 -15.3 44.2
O 25.2 -163.5 69.6
C -46.5 -85.6 152.7
O 1.4 -20.7 242.2
C -193.0 -86.6 117.5
C -240.7 56.7 91.2
C -162.2 121.1 -20.0
C -183.6 83.6 -152.8
C -107.0 137.8 -255.3
C -7.4 230.6 -226.3
C 14.5 269.1 -94.6
C -62.3 214.4 7.8
H 193.8 -298.3 -75.4
H 328.2 -296.4 39.8
H 176.1 -375.9 82.7
H 189.8 -154.2 194.6
H 202.9 -44.4 -90.2
H 172.1 51.4 56.8
H -247.4 -129.2 201.7
H -208.7 -149.6 30.2
H -229.5 114.9 182.6
H -346.7 54.1 66.0
H -260.9 11.5 -176.0
H -125.1 107.9 -357.6
H 52.3 272.9 -306.0
H 91.5 341.3 -71.2
H -44.4 243.4 110.5

Bonds of each atom but hydrogen, with their lengths:
C1: C2 150.8, H16 108.9, H17 108.8, H18 108.7
C2: C1 150.8, C3 151.7, O5 144.7, H19 108.8
C3: C2 151.7, Br4 194.0, H20 108.6, H21 108.4
Br4: C3 194.0
O5: C2 144.7, C6 134.6
C6: O5 134.6, O7 120.5, C8 150.7
O7: C6 120.5
C8: C6 150.7, C9 153.3, H22 108.9, H23 108.8
C9: C8 153.3, C10 150.6, H24 108.9, H25 109.0
C10: C9 150.6, C11 139.6, C15 139.5
C11: C10 139.6, C12 139.0, H26 108.2
C12: C11 139.0, C13 139.2, H27 108.1
C13: C12 139.2, C14 138.9, H28 108.2
C14: C13 138.9, C15 139.2, H29 108.1
C15: C10 139.5, C14 139.2, H30 108.2

Double bond: C6=O7
Aromatic bonds: C10:C11, C10:C15, C11:C12, C12:C13, C13:C14, C14:C15

Angles: C1–C2–C3 114°, C1–C2–O5 106°, C3–C2–O5 106°, C2–C3–Br4 111°, C2–O5–C6 116°, O5–C6–O7 124°, O5–C6–C8 112°, O7–C6–C8 124°, C6–C8–C9 110°, C8–C9–C10 111°, C9–C10–C11 121°, C9–C10–C15 121°, C11–C10–C15 119°, C10–C11–C12 121°, C11–C12–C13 120°, C12–C13–C14 120°, C13–C14–C15 120°, C10–C15–C14 121°

O=C(CC(F)(F)F)SCOC(F)(F)F:

18
O=C(CC(F)(F)F)SCOC(F)(F)F
O -85.4 47.1 -69.0
C 30.7 17.3 -63.8
C 145.2 110.0 -98.7
C 104.6 225.8 -186.6
F 213.2 296.3 -220.8
F 47.1 184.1 -299.5
F 20.7 309.0 -125.6
S 90.4 -143.0 -11.8
C -65.8 -216.4 39.3
O -84.5 -220.1 180.3
C -139.8 -111.3 237.2
F -61.6 -3.4 228.8
F -256.7 -79.2 182.3
F -159.0 -138.5 364.8
H 186.3 150.2 -6.0
H 224.2 54.8 -149.3
H -64.0 -320.3 8.4
H -145.9 -162.2 -10.5

Bonds of each atom but hydrogen, with their lengths:
O1: C2 120.0
C2: O1 120.0, C3 151.4, S8 178.8
C3: C2 151.4, C4 150.9, H15 109.1, H16 108.9
C4: C3 150.9, F5 133.9, F6 133.4, F7 133.0
F5: C4 133.9
F6: C4 133.4
F7: C4 133.0
S8: C2 178.8, C9 180.0
C9: S8 180.0, O10 142.3, H17 108.4, H18 108.8
O10: C9 142.3, C11 134.7
C11: O10 134.7, F12 133.5, F13 133.1, F14 131.9
F12: C11 133.5
F13: C11 133.1
F14: C11 131.9

Double bond: O1=C2

Angles: O1–C2–C3 125°, O1–C2–S8 124°, C3–C2–S8 111°, C2–C3–C4 114°, C3–C4–F5 110°, C3–C4–F6 112°, C3–C4–F7 112°, F5–C4–F6 107°, F5–C4–F7 107°, F6–C4–F7 108°, C2–S8–C9 99°, S8–C9–O10 114°, C9–O10–C11 117°, O10–C11–F12 113°, O10–C11–F13 112°, O10–C11–F14 108°, F12–C11–F13 107°, F12–C11–F14 108°, F13–C11–F14 109°

CO[C@@H](O)C[S@](C)=O:

18
CO[C@@H](O)C[S@](C)=O
C 37.9 -60.1 -230.9
O 5.5 4.2 -108.6
C -82.2 -72.7 -30.2
O -29.2 -195.5 6.9
C -123.0 12.5 89.6
S 8.1 46.9 210.2
C 98.4 174.2 122.3
O 97.1 -73.2 213.6
H 90.6 -153.6 -213.1
H 101.3 8.2 -286.4
H -52.8 -80.5 -288.5
H -171.7 -95.3 -89.3
H 35.3 -178.2 77.9
H -163.8 108.4 57.7
H -198.9 -41.5 146.0
H 33.0 260.2 108.3
H 181.5 201.0 187.1
H 132.7 134.9 27.3

Bonds of each atom but hydrogen, with their lengths:
C1: O2 141.9, H9 108.8, H10 108.5, H11 109.4
O2: C1 141.9, C3 140.5
C3: O2 140.5, O4 138.8, C5 152.6, H12 109.6
O4: C3 138.8, H13 97.5
C5: C3 152.6, S6 181.4, H14 109.0, H15 108.9
S6: C5 181.4, C7 179.1, O8 149.5
C7: S6 179.1, H16 108.9, H17 108.7, H18 108.4
O8: S6 149.5

Double bond: S6=O8

Angles: C1–O2–C3 112°, O2–C3–O4 113°, O2–C3–C5 107°, O4–C3–C5 113°, C3–C5–S6 116°, C5–S6–C7 100°, C5–S6–O8 107°, C7–S6–O8 106°